## Calculated isomers of C7H10ClFO (gas phase, 298.15 K, ±0.5 kcal/mol)

isomer: enthalpy above the lowest of these (kcal/mol)
O=C[C@@]1(F)CCCC[C@@H]1Cl: 0.0
C=C[C@@H](F)OC/C=C/CCl: 37.0
C=C(CF)CO/C=C/CCl: 41.5
C=C[C@@H](CCl)O/C=C/CF: 41.6
C=C[C@@H](CCl)OC/C=C/F: 44.6